## Calculated heats of reaction (gas phase, 298.15 K, from a machine-learned potential, ±2 kJ/mol)

reaction: type | reaction enthalpy (kJ/mol)
CC#C[SiH2]CCO + methane, C -> C#C[SiH2]CCO + ethane, CC: exchange of groups with methane | 37